**Proton affinities (computed, gas phase, 298.15 K, ±0.6 kcal/mol)**

COc1nc2ccc(C=O)cc2[nH]1

ion formed	atom	proton affinity (kcal/mol)
COc1[nH]c2cc(C=O)ccc2[nH+]1	N	221.0
COc1nc2ccc(C=[OH+])cc2[nH]1	O	211.2
C[OH+]c1nc2ccc(C=O)cc2[nH]1	O	169.2

CSc1nc(N(C)c2cc([Si](C)(C)C)nnn2)co1

ion formed	atom	proton affinity (kcal/mol)
CSc1nc(N(C)c2cc([Si](C)(C)C)nn[nH+]2)co1	N	232.9
CSc1nc(N(C)c2cc([Si](C)(C)C)n[nH+]n2)co1	N	230.5
CSc1[nH+]c(N(C)c2cc([Si](C)(C)C)nnn2)co1	N	225.9
CSc1nc([NH+](C)c2cc([Si](C)(C)C)nnn2)co1	N	206.1
C[SH+]c1nc(N(C)c2cc([Si](C)(C)C)nnn2)co1	S	189.2